Conformers, computed (gas phase, atoms numbered as in the SMILES, hydrogens last, machine-learned potential, ±0.004 eV):

**COC(=O)[C@@H]1CC[C@H](Cl)[C@H](SC)C1**

{"conformer": "1", "shape": "C1-O2-C3-O4 0°; O2-C3-C5-C6 -169°; C8-C10-S11-C12 156°; C3 on C5 equatorial; Cl9 on C8 axial; S11 on C10 equatorial", "energy_above_the_lowest_ev": 0.000}
{"conformer": "2", "shape": "C1-O2-C3-O4 1°; O2-C3-C5-C6 -168°; C8-C10-S11-C12 52°; C3 on C5 equatorial; Cl9 on C8 axial; S11 on C10 equatorial", "energy_above_the_lowest_ev": 0.008}
{"conformer": "3", "shape": "C1-O2-C3-O4 0°; O2-C3-C5-C6 -60°; C8-C10-S11-C12 157°; C3 on C5 equatorial; Cl9 on C8 axial; S11 on C10 equatorial", "energy_above_the_lowest_ev": 0.009}
{"conformer": "4", "shape": "C1-O2-C3-O4 -1°; O2-C3-C5-C6 -71°; C8-C10-S11-C12 -91°; C3 on C5 equatorial; Cl9 on C8 axial; S11 on C10 equatorial", "energy_above_the_lowest_ev": 0.011}
{"conformer": "5", "shape": "C1-O2-C3-O4 -1°; O2-C3-C5-C6 -71°; C8-C10-S11-C12 53°; C3 on C5 equatorial; Cl9 on C8 axial; S11 on C10 equatorial", "energy_above_the_lowest_ev": 0.012}

**COC(=O)[C@@H]1CC[C@@H](OC(C)=O)[C@H](Cl)C1**

{"conformer": "1", "shape": "C1-O2-C3-O4 4°; O2-C3-C5-C6 178°; C7-C8-O9-C10 -158°; C8-O9-C10-C11 178°; C3 on C5 axial; O9 on C8 axial; Cl14 on C13 axial", "energy_above_the_lowest_ev": 0.000}
{"conformer": "2", "shape": "C1-O2-C3-O4 0°; O2-C3-C5-C6 59°; C7-C8-O9-C10 -87°; C8-O9-C10-C11 -179°; C3 on C5 equatorial; O9 on C8 equatorial; Cl14 on C13 equatorial", "energy_above_the_lowest_ev": 0.006}
{"conformer": "3", "shape": "C1-O2-C3-O4 -4°; O2-C3-C5-C6 -1°; C7-C8-O9-C10 -83°; C8-O9-C10-C11 -179°; C3 on C5 axial; O9 on C8 axial; Cl14 on C13 axial", "energy_above_the_lowest_ev": 0.066}
{"conformer": "4", "shape": "C1-O2-C3-O4 0°; O2-C3-C5-C6 114°; C7-C8-O9-C10 69°; C8-O9-C10-C11 176°; C3 on C5 equatorial; O9 on C8 equatorial; Cl14 on C13 equatorial", "energy_above_the_lowest_ev": 0.097}

**COC(=O)[C@@H]1CC[C@H](OC(C)=O)[C@H](Cl)C1**

{"conformer": "1", "shape": "C1-O2-C3-O4 1°; O2-C3-C5-C6 -163°; C7-C8-O9-C10 86°; C8-O9-C10-C11 179°; C3 on C5 equatorial; O9 on C8 axial; Cl14 on C13 equatorial", "energy_above_the_lowest_ev": 0.000}
{"conformer": "2", "shape": "C1-O2-C3-O4 -1°; O2-C3-C5-C6 -73°; C7-C8-O9-C10 86°; C8-O9-C10-C11 177°; C3 on C5 equatorial; O9 on C8 axial; Cl14 on C13 equatorial", "energy_above_the_lowest_ev": 0.005}
{"conformer": "3", "shape": "C1-O2-C3-O4 0°; O2-C3-C5-C6 60°; C7-C8-O9-C10 86°; C8-O9-C10-C11 178°; C3 on C5 equatorial; O9 on C8 axial; Cl14 on C13 equatorial", "energy_above_the_lowest_ev": 0.031}
{"conformer": "4", "shape": "C1-O2-C3-O4 -1°; O2-C3-C5-C6 -77°; C7-C8-O9-C10 160°; C8-O9-C10-C11 179°", "energy_above_the_lowest_ev": 0.241}
{"conformer": "5", "shape": "C1-O2-C3-O4 1°; O2-C3-C5-C6 -23°; C7-C8-O9-C10 81°; C8-O9-C10-C11 177°", "energy_above_the_lowest_ev": 0.243}

**COC(=O)[C@@H]1CC[C@H](S)C[C@H]1C**

{"conformer": "1", "shape": "C1-O2-C3-O4 -1°; O2-C3-C5-C6 -101°; C7-C8-S9-H22 -64°; C3 on C5 equatorial; S9 on C8 axial; C12 on C11 equatorial", "energy_above_the_lowest_ev": 0.000}
{"conformer": "2", "shape": "C1-O2-C3-O4 0°; O2-C3-C5-C6 -121°; C7-C8-S9-H22 -63°; C3 on C5 equatorial; S9 on C8 axial; C12 on C11 equatorial", "energy_above_the_lowest_ev": 0.002}
{"conformer": "3", "shape": "C1-O2-C3-O4 -1°; O2-C3-C5-C6 -90°; C7-C8-S9-H22 177°; C3 on C5 equatorial; S9 on C8 axial; C12 on C11 equatorial", "energy_above_the_lowest_ev": 0.022}
{"conformer": "4", "shape": "C1-O2-C3-O4 0°; O2-C3-C5-C6 69°; C7-C8-S9-H22 -64°; C3 on C5 equatorial; S9 on C8 axial; C12 on C11 equatorial", "energy_above_the_lowest_ev": 0.022}
{"conformer": "5", "shape": "C1-O2-C3-O4 0°; O2-C3-C5-C6 71°; C7-C8-S9-H22 65°; C3 on C5 equatorial; S9 on C8 axial; C12 on C11 equatorial", "energy_above_the_lowest_ev": 0.028}

**CO[C@@H]1C[C@@H](CO)CC[C@@H]1Br**

{"conformer": "1", "shape": "C1-O2-C3-C4 -81°; C4-C5-C6-O7 -60°; C5-C6-O7-H21 -179°; O2 on C3 axial; C6 on C5 equatorial; Br11 on C10 equatorial", "energy_above_the_lowest_ev": 0.000}
{"conformer": "2", "shape": "C1-O2-C3-C4 -88°; C4-C5-C6-O7 -59°; C5-C6-O7-H21 -65°; O2 on C3 axial; C6 on C5 equatorial; Br11 on C10 equatorial", "energy_above_the_lowest_ev": 0.005}
{"conformer": "3", "shape": "C1-O2-C3-C4 -87°; C4-C5-C6-O7 -173°; C5-C6-O7-H21 -69°; O2 on C3 axial; C6 on C5 equatorial; Br11 on C10 equatorial", "energy_above_the_lowest_ev": 0.024}
{"conformer": "4", "shape": "C1-O2-C3-C4 -169°; C4-C5-C6-O7 -175°; C5-C6-O7-H21 67°", "energy_above_the_lowest_ev": 0.255}
{"conformer": "5", "shape": "C1-O2-C3-C4 -171°; C4-C5-C6-O7 66°; C5-C6-O7-H21 -176°", "energy_above_the_lowest_ev": 0.261}

**CO[C@@H]1C[C@H](CO)CC[C@@H]1Br**

{"conformer": "1", "shape": "C1-O2-C3-C4 -175°; C4-C5-C6-O7 63°; C5-C6-O7-H21 -176°; O2 on C3 equatorial; C6 on C5 equatorial; Br11 on C10 axial", "energy_above_the_lowest_ev": 0.000}
{"conformer": "2", "shape": "C1-O2-C3-C4 -175°; C4-C5-C6-O7 175°; C5-C6-O7-H21 72°; O2 on C3 equatorial; C6 on C5 equatorial; Br11 on C10 axial", "energy_above_the_lowest_ev": 0.001}
{"conformer": "3", "shape": "C1-O2-C3-C4 -175°; C4-C5-C6-O7 60°; C5-C6-O7-H21 67°; O2 on C3 equatorial; C6 on C5 equatorial; Br11 on C10 axial", "energy_above_the_lowest_ev": 0.015}
{"conformer": "4", "shape": "C1-O2-C3-C4 -68°; C4-C5-C6-O7 62°; C5-C6-O7-H21 -178°; O2 on C3 equatorial; C6 on C5 equatorial; Br11 on C10 axial", "energy_above_the_lowest_ev": 0.029}
{"conformer": "5", "shape": "C1-O2-C3-C4 -71°; C4-C5-C6-O7 175°; C5-C6-O7-H21 179°; O2 on C3 equatorial; C6 on C5 equatorial; Br11 on C10 axial", "energy_above_the_lowest_ev": 0.035}